**Electron affinities of radicals, calculated (isolated molecules, 298.15 K, ±0.5 kcal/mol)**

radical	anion	electron affinity (kcal/mol)
[NH]CC1CN([N+](=O)[O-])CCO1	[NH-]CC1CN([N+](=O)[O-])CCO1	29.8
O=C[CH]C(O)=CCF	O=C[CH-]C(O)=CCF	58.4
[O]C(=CCF)CC=O	O=CCC([O-])=CCF	61.3
[CH2]S(=O)(=O)Oc1ncccc1SC	[CH2-]S(=O)(=O)Oc1ncccc1SC	64.2